## Reaction enthalpies from bond strengths (calculated, isolated molecules, 298.15 K, bond dissociation enthalpies in kJ/mol, from a machine-learned potential, ±2 kJ/mol)

COC1CCNCS1 + S → CS + OC1CCNCS1
Broken: C-O in COC1CCNCS1 331, S-H in S 380
Formed: C-S in CS 311, O-H in OC1CCNCS1 419
ΔH = 711 - 730 = -19 kJ/mol